# Computed bond dissociation enthalpies (isolated molecules, 298.15 K, some bonds left out, ±2 kJ/mol)

## CC(C)(CCN)C(=O)O

{"bond": "C-C", "radicals_formed": "[CH3] + C[C](CCN)C(=O)O", "bond_dissociation_enthalpy_kj_per_mol": 334.0}
{"bond": "C-C", "radicals_formed": "C[C](C)C(=O)O + [CH2]CN", "bond_dissociation_enthalpy_kj_per_mol": 334.7}
{"bond": "C-C", "radicals_formed": "[CH2]C(C)(C)C(=O)O + [CH2]N", "bond_dissociation_enthalpy_kj_per_mol": 348.8}
{"bond": "C-N", "radicals_formed": "[CH2]CC(C)(C)C(=O)O + [NH2]", "bond_dissociation_enthalpy_kj_per_mol": 360.5}
{"bond": "C-C", "radicals_formed": "C[C](C)CCN + O=[C]O", "bond_dissociation_enthalpy_kj_per_mol": 378.4}
{"bond": "C-H", "radicals_formed": "CC(C)(C[CH]N)C(=O)O + [H]", "bond_dissociation_enthalpy_kj_per_mol": 381.8}
{"bond": "C-H", "radicals_formed": "CC(C)([CH]CN)C(=O)O + [H]", "bond_dissociation_enthalpy_kj_per_mol": 412.6}
{"bond": "N-H", "radicals_formed": "CC(C)(CC[NH])C(=O)O + [H]", "bond_dissociation_enthalpy_kj_per_mol": 421.8}
{"bond": "C-H", "radicals_formed": "[CH2]C(C)(CCN)C(=O)O + [H]", "bond_dissociation_enthalpy_kj_per_mol": 428.3}
{"bond": "O-H", "radicals_formed": "CC(C)(CCN)C([O])=O + [H]", "bond_dissociation_enthalpy_kj_per_mol": 453.1}
{"bond": "C-O", "radicals_formed": "CC(C)([C]=O)CCN + [OH]", "bond_dissociation_enthalpy_kj_per_mol": 454.6}

## OCC1CCNCC1

{"bond": "C-C", "radicals_formed": "[CH2]O + [CH]1CCNCC1", "bond_dissociation_enthalpy_kj_per_mol": 360.0}
{"bond": "C-H", "radicals_formed": "OCC1C[CH]NCC1 + [H]", "bond_dissociation_enthalpy_kj_per_mol": 384.2}
{"bond": "C-O", "radicals_formed": "[OH] + [CH2]C1CCNCC1", "bond_dissociation_enthalpy_kj_per_mol": 395.4}
{"bond": "N-H", "radicals_formed": "OCC1CC[N]CC1 + [H]", "bond_dissociation_enthalpy_kj_per_mol": 398.6}
{"bond": "C-H", "radicals_formed": "O[CH]C1CCNCC1 + [H]", "bond_dissociation_enthalpy_kj_per_mol": 398.7}
{"bond": "C-H", "radicals_formed": "OC[C]1CCNCC1 + [H]", "bond_dissociation_enthalpy_kj_per_mol": 408.3}
{"bond": "C-H", "radicals_formed": "OCC1[CH]CNCC1 + [H]", "bond_dissociation_enthalpy_kj_per_mol": 420.4}
{"bond": "O-H", "radicals_formed": "[O]CC1CCNCC1 + [H]", "bond_dissociation_enthalpy_kj_per_mol": 437.2}

## C#CCC(C=C)OC(=O)CC=C

{"bond": "C-C", "radicals_formed": "C#C[CH2] + C=C[CH]OC(=O)CC=C", "bond_dissociation_enthalpy_kj_per_mol": 264.5}
{"bond": "C-O", "radicals_formed": "C#CC[CH]C=C + C=CCC([O])=O", "bond_dissociation_enthalpy_kj_per_mol": 319.4}
{"bond": "C-C", "radicals_formed": "C#CCC(C=C)O[C]=O + [CH2]C=C", "bond_dissociation_enthalpy_kj_per_mol": 327.9}
{"bond": "C-H", "radicals_formed": "C#CCC(C=C)OC(=O)[CH]C=C + [H]", "bond_dissociation_enthalpy_kj_per_mol": 341.8}
{"bond": "C-H", "radicals_formed": "C#CC[C](C=C)OC(=O)CC=C + [H]", "bond_dissociation_enthalpy_kj_per_mol": 359.1}
{"bond": "C-H", "radicals_formed": "C#C[CH]C(C=C)OC(=O)CC=C + [H]", "bond_dissociation_enthalpy_kj_per_mol": 380.0}
{"bond": "C-C", "radicals_formed": "C#CCC(C=C)OC([CH2])=O + [CH]=C", "bond_dissociation_enthalpy_kj_per_mol": 403.7}
{"bond": "C-C", "radicals_formed": "C#CC[CH]OC(=O)CC=C + [CH]=C", "bond_dissociation_enthalpy_kj_per_mol": 420.6}
{"bond": "C-O", "radicals_formed": "C#CCC([O])C=C + C=CC[C]=O", "bond_dissociation_enthalpy_kj_per_mol": 421.1}
{"bond": "C-H", "radicals_formed": "C#CCC(C=C)OC(=O)C[C]=C + [H]", "bond_dissociation_enthalpy_kj_per_mol": 456.8}
{"bond": "C-H", "radicals_formed": "C#CCC([C]=C)OC(=O)CC=C + [H]", "bond_dissociation_enthalpy_kj_per_mol": 461.5}
{"bond": "C-H", "radicals_formed": "[CH]=CCC(=O)OC(C=C)CC#C + [H]", "bond_dissociation_enthalpy_kj_per_mol": 465.6}
{"bond": "C-H", "radicals_formed": "[CH]=CC(CC#C)OC(=O)CC=C + [H]", "bond_dissociation_enthalpy_kj_per_mol": 466.5}
{"bond": "C-C", "radicals_formed": "[C]#C + [CH2]C(C=C)OC(=O)CC=C", "bond_dissociation_enthalpy_kj_per_mol": 526.7}
{"bond": "C-H", "radicals_formed": "[C]#CCC(C=C)OC(=O)CC=C + [H]", "bond_dissociation_enthalpy_kj_per_mol": 558.3}

## NNC(=Nc1nnc2ncncc2n1)c1cccnc1[N+](=O)[O-]

{"bond": "N-N", "radicals_formed": "[NH2] + [NH]C(=Nc1nnc2ncncc2n1)c1cccnc1[N+](=O)[O-]", "bond_dissociation_enthalpy_kj_per_mol": 292.7}
{"bond": "N-H", "radicals_formed": "N[N]C(=Nc1nnc2ncncc2n1)c1cccnc1[N+](=O)[O-] + [H]", "bond_dissociation_enthalpy_kj_per_mol": 333.0}
{"bond": "C-N", "radicals_formed": "[NH]N + O=[N+]([O-])c1ncccc1[C]=Nc1nnc2ncncc2n1", "bond_dissociation_enthalpy_kj_per_mol": 348.2}
{"bond": "N-H", "radicals_formed": "[NH]NC(=Nc1nnc2ncncc2n1)c1cccnc1[N+](=O)[O-] + [H]", "bond_dissociation_enthalpy_kj_per_mol": 356.4}
{"bond": "C-N", "radicals_formed": "[N]=C(NN)c1cccnc1[N+](=O)[O-] + [c]1nnc2ncncc2n1", "bond_dissociation_enthalpy_kj_per_mol": 439.0}
{"bond": "C-C", "radicals_formed": "NN[C]=Nc1nnc2ncncc2n1 + O=[N+]([O-])c1[c]cccn1", "bond_dissociation_enthalpy_kj_per_mol": 447.8}
{"bond": "C-H", "radicals_formed": "NNC(=Nc1nnc2ncn[c]c2n1)c1cccnc1[N+](=O)[O-] + [H]", "bond_dissociation_enthalpy_kj_per_mol": 448.9}
{"bond": "C-H", "radicals_formed": "NNC(=Nc1nnc2ncncc2n1)c1cc[c]nc1[N+](=O)[O-] + [H]", "bond_dissociation_enthalpy_kj_per_mol": 458.5}
{"bond": "C-H", "radicals_formed": "NNC(=Nc1nnc2n[c]ncc2n1)c1cccnc1[N+](=O)[O-] + [H]", "bond_dissociation_enthalpy_kj_per_mol": 459.7}
{"bond": "C-H", "radicals_formed": "NNC(=Nc1nnc2ncncc2n1)c1[c]ccnc1[N+](=O)[O-] + [H]", "bond_dissociation_enthalpy_kj_per_mol": 477.6}
{"bond": "C-H", "radicals_formed": "NNC(=Nc1nnc2ncncc2n1)c1c[c]cnc1[N+](=O)[O-] + [H]", "bond_dissociation_enthalpy_kj_per_mol": 480.4}